**Calculated vibrations of C=C[C@@H](C#N)OC(=O)Cc1ccncc1, C11H10N2O2 (gas phase, harmonic)**

Harmonic vibrations (cm^-1): 13, 18, 32, 63, 90, 108, 152, 156, 235, 276, 296, 350, 382, 386, 427, 492, 532, 533, 600, 635, 678, 710, 732, 772, 818, 876, 884, 910, 934, 972, 975, 982, 1002, 1005, 1009, 1015, 1043, 1093, 1105, 1135, 1145, 1230, 1243, 1260, 1291, 1318, 1329, 1350, 1366, 1373, 1446, 1458, 1484, 1531, 1614, 1645, 1695, 1803, 2307, 3082, 3086, 3151, 3156, 3175, 3176, 3189, 3195, 3198, 3252
Zero-point energy: 120.0 kcal/mol
Entropy at 298.15 K (vibrations below 60 cm^-1 counted as 60): 497.3 J/(mol K)
Rotational constants (GHz): 1.060, 0.349, 0.319